Calculated forces (±0.009 eV/Å), one bond to hydrogen stretched or pressed. Atoms in the order of the SMILES, hydrogens last

| molecule | bond | relaxed length (Å) | length (Å) | force on H, away from its neighbour (eV/Å) | energy above the relaxed shape (eV) |
| --- | --- | --- | --- | --- | --- |
| C#CC[C@@H](Cl)CCS | C4–H12 | 1.088 | 1.413 | -4.498 | 0.995 |
| COCC[C@@H](C=O)CCO | C9–H23 | 1.096 | 1.205 | -2.479 | 0.151 |
| NC[C@H]1CC[C@@H](C2CCC2)CC1 | C12–H32 | 1.093 | 1.006 | 3.576 | 0.142 |
| COC(=O)CNC(=O)CN(C)C | C1–H13 | 1.083 | 0.997 | 3.844 | 0.153 |
| S/C=C/C=C/Br | S1–H7 | 1.338 | 1.231 | 3.766 | 0.183 |
| C=C(C)CSSC[N+](=O)[O-] | C1–H12 | 1.082 | 1.191 | -2.779 | 0.166 |